# Bonds broken and formed, calculated (isolated molecules, 298.15 K, bond dissociation enthalpies in kJ/mol, ±2 kJ/mol)

NN1CCNCC1 + chloromethane, CCl → methane, C + NN1CCNC(Cl)C1
Broken: H-C in NN1CCNCC1 387.8, C-Cl in chloromethane, CCl 349.7
Formed: H-C in methane, C 438.0, C-Cl in NN1CCNC(Cl)C1 331.4
ΔH = 737.5 - 769.4 = -31.9 kJ/mol

O=CN1CCN(F)CC1 + hydrogen sulfide, S → O=CS + FN1CCNCC1
Broken: C-N in O=CN1CCN(F)CC1 392.2, S-H in hydrogen sulfide, S 380.5
Formed: C-S in O=CS 309.2, N-H in FN1CCNCC1 390.1
ΔH = 772.7 - 699.3 = 73.4 kJ/mol

O=CN1CCN(S)CC1 + hydrogen chloride, Cl → SN1CCN(Cl)CC1 + formaldehyde, C=O
Broken: N-C in O=CN1CCN(S)CC1 396.0, Cl-H in hydrogen chloride, Cl 431.1
Formed: N-Cl in SN1CCN(Cl)CC1 242.3, C-H in formaldehyde, C=O 368.5
ΔH = 827.1 - 610.8 = 216.3 kJ/mol

SN1CCN(Cl)CC1 + ammonia, N → NS + ClN1CCNCC1
Broken: S-N in SN1CCN(Cl)CC1 259.2, N-H in ammonia, N 448.6
Formed: S-N in NS 278.6, N-H in ClN1CCNCC1 399.5
ΔH = 707.8 - 678.1 = 29.7 kJ/mol